# Enthalpies of homolysis, calculated (isolated molecules, 298.15 K, some bonds left out, machine-learned potential, ±0.5 kcal/mol)

## C#Cc1cc(OC)n[nH]1

bond: radicals formed, enthalpy of homolysis (kcal/mol)
- C-C: [C]#C + COc1c[c][nH]n1, 145.9
- C-O: C#Cc1c[c]n[nH]1 + C[O], 107.9
- C-O: C#Cc1cc([O])n[nH]1 + [CH3], 65.9
- C-H: C#Cc1[c]c(OC)n[nH]1 + [H], 122.5
- C-H: C#Cc1cc(O[CH2])n[nH]1 + [H], 98.7
- N-H: C#CC1=CC(OC)=N[N]1 + [H], 97.1

## CC(=O)NCOC(=O)c1cccc(C(F)(F)F)c1

- C-C: [CH3] + O=[C]NCOC(=O)c1cccc(C(F)(F)F)c1, 89.6
- C-N: C[C]=O + [NH]COC(=O)c1cccc(C(F)(F)F)c1, 98.8
- C-N: CC([NH])=O + [CH2]OC(=O)c1cccc(C(F)(F)F)c1, 99.1
- C-O: [CH2]NC(C)=O + [O]C(=O)c1cccc(C(F)(F)F)c1, 87.8
- C-O: CC(=O)NC[O] + O=[C]c1cccc(C(F)(F)F)c1, 102.1
- C-C: CC(=O)NCO[C]=O + FC(F)(F)c1c[c]ccc1, 108.3
- C-C: CC(=O)NCOC(=O)c1c[c]ccc1 + F[C](F)F, 110.0
- C-F: CC(=O)NCOC(=O)c1cccc([C](F)F)c1 + [F], 119.2
- C-H: [CH2]C(=O)NCOC(=O)c1cccc(C(F)(F)F)c1 + [H], 98.4
- N-H: CC(=O)[N]COC(=O)c1cccc(C(F)(F)F)c1 + [H], 110.9
- C-H: CC(=O)N[CH]OC(=O)c1cccc(C(F)(F)F)c1 + [H], 98.3
- C-H: CC(=O)NCOC(=O)c1[c]ccc(C(F)(F)F)c1 + [H], 114.5
- C-H: CC(=O)NCOC(=O)c1c[c]cc(C(F)(F)F)c1 + [H], 113.7
- C-H: CC(=O)NCOC(=O)c1cc[c]c(C(F)(F)F)c1 + [H], 114.4
- C-H: CC(=O)NCOC(=O)c1[c]c(C(F)(F)F)ccc1 + [H], 115.6

## CCc1cnccc1NC(C)=O

- C-C: [CH3] + [CH2]c1cnccc1NC(C)=O, 77.7
- C-C: [CH2]C + CC(=O)Nc1[c]cncc1, 102.7
- C-N: CCc1[c]ccnc1 + CC([NH])=O, 109.6
- C-N: CCc1cnccc1[NH] + C[C]=O, 84.8
- C-C: CCc1cnccc1N[C]=O + [CH3], 88.2
- C-H: [CH2]Cc1cnccc1NC(C)=O + [H], 100.4
- C-H: C[CH]c1cnccc1NC(C)=O + [H], 88.4
- C-H: CCc1[c]nccc1NC(C)=O + [H], 106.8
- C-H: CCc1cn[c]cc1NC(C)=O + [H], 107.8
- C-H: CCc1cnc[c]c1NC(C)=O + [H], 113.5
- N-H: CCc1cnccc1[N]C(C)=O + [H], 98.6
- C-H: [CH2]C(=O)Nc1ccncc1CC + [H], 98.0